Bond strengths (computed, gas phase, 298.15 K, ±0.02 eV)

N#CC1CC(c2ccccc2)CO1:

| bond | radicals formed | bond dissociation enthalpy (eV) |
| --- | --- | --- |
| C-H | N#CC1CC(c2cc[c]cc2)CO1 + [H] (hydrogen atom) | 4.904 |
| C-C | [C]#N + [CH]1CC(c2ccccc2)CO1 | 4.897 |
| C-H | N#CC1CC(c2c[c]ccc2)CO1 + [H] (hydrogen atom) | 4.888 |
| C-H | N#CC1CC(c2[c]cccc2)CO1 + [H] (hydrogen atom) | 4.887 |
| C-C | N#CC1C[CH]CO1 + [c]1ccccc1 (phenyl radical) | 4.383 |
| C-H | N#CC1[CH]C(c2ccccc2)CO1 + [H] (hydrogen atom) | 4.295 |
| C-H | N#CC1CC(c2ccccc2)[CH]O1 + [H] (hydrogen atom) | 4.123 |
| C-H | N#CC1C[C](c2ccccc2)CO1 + [H] (hydrogen atom) | 3.721 |
| C-H | N#C[C]1CC(c2ccccc2)CO1 + [H] (hydrogen atom) | 3.697 |

N#CC1COC(Br)C1:

| bond | radicals formed | bond dissociation enthalpy (eV) |
| --- | --- | --- |
| C-C | [C]#N + BrC1C[CH]CO1 | 5.060 |
| C-H | N#CC1[CH]C(Br)OC1 + [H] (hydrogen atom) | 4.249 |
| C-H | N#CC1CO[C](Br)C1 + [H] (hydrogen atom) | 4.233 |
| C-H | N#CC1[CH]OC(Br)C1 + [H] (hydrogen atom) | 4.200 |
| C-H | N#C[C]1COC(Br)C1 + [H] (hydrogen atom) | 3.921 |
| C-Br | N#CC1C[CH]OC1 + [Br] (bromine atom) | 2.976 |

N#CC1COC(C(F)(F)F)C1:

| bond | radicals formed | bond dissociation enthalpy (eV) |
| --- | --- | --- |
| C-F | N#CC1COC([C](F)F)C1 + [F] (fluorine atom) | 5.524 |
| C-C | [C]#N + FC(F)(F)C1C[CH]CO1 | 5.071 |
| C-H | N#CC1[CH]C(C(F)(F)F)OC1 + [H] (hydrogen atom) | 4.369 |
| C-H | N#CC1[CH]OC(C(F)(F)F)C1 + [H] (hydrogen atom) | 4.172 |
| C-H | N#CC1CO[C](C(F)(F)F)C1 + [H] (hydrogen atom) | 4.150 |
| C-C | N#CC1C[CH]OC1 + F[C](F)F | 4.068 |
| C-H | N#C[C]1COC(C(F)(F)F)C1 + [H] (hydrogen atom) | 3.929 |

N#CC1COC(C=O)C1:

| bond | radicals formed | bond dissociation enthalpy (eV) |
| --- | --- | --- |
| C-C | [C]#N + O=CC1C[CH]CO1 | 5.082 |
| C-H | N#CC1[CH]C(C=O)OC1 + [H] (hydrogen atom) | 4.330 |
| C-H | N#CC1[CH]OC(C=O)C1 + [H] (hydrogen atom) | 4.140 |
| C-H | N#C[C]1COC(C=O)C1 + [H] (hydrogen atom) | 3.935 |
| C-H | N#CC1COC([C]=O)C1 + [H] (hydrogen atom) | 3.904 |
| C-H | N#CC1CO[C](C=O)C1 + [H] (hydrogen atom) | 3.471 |
| C-C | N#CC1C[CH]OC1 + [CH]=O (formyl radical) | 3.348 |

N#CC1COC(CN)C1:

| bond | radicals formed | bond dissociation enthalpy (eV) |
| --- | --- | --- |
| C-C | [C]#N + NCC1C[CH]CO1 | 5.160 |
| N-H | N#CC1COC(C[NH])C1 + [H] (hydrogen atom) | 4.412 |
| C-H | N#CC1[CH]C(CN)OC1 + [H] (hydrogen atom) | 4.361 |
| C-H | N#CC1[CH]OC(CN)C1 + [H] (hydrogen atom) | 4.135 |
| C-H | N#CC1CO[C](CN)C1 + [H] (hydrogen atom) | 4.121 |
| C-H | N#CC1COC([CH]N)C1 + [H] (hydrogen atom) | 4.026 |
| C-H | N#C[C]1COC(CN)C1 + [H] (hydrogen atom) | 3.920 |
| C-N | [CH2]C1CC(C#N)CO1 + [NH2] (amino radical) | 3.861 |
| C-C | N#CC1C[CH]OC1 + [CH2]N | 3.519 |

N#CC1COC(CO)C1:

| bond | radicals formed | bond dissociation enthalpy (eV) |
| --- | --- | --- |
| C-C | [C]#N + OCC1C[CH]CO1 | 5.111 |
| O-H | N#CC1COC(C[O])C1 + [H] (hydrogen atom) | 4.639 |
| C-H | N#CC1[CH]C(CO)OC1 + [H] (hydrogen atom) | 4.367 |
| C-O | [CH2]C1CC(C#N)CO1 + [OH] (hydroxyl radical) | 4.215 |
| C-H | N#CC1COC([CH]O)C1 + [H] (hydrogen atom) | 4.156 |
| C-H | N#CC1CO[C](CO)C1 + [H] (hydrogen atom) | 4.106 |
| C-H | N#CC1[CH]OC(CO)C1 + [H] (hydrogen atom) | 4.105 |
| C-H | N#C[C]1COC(CO)C1 + [H] (hydrogen atom) | 3.905 |
| C-C | N#CC1C[CH]OC1 + [CH2]O | 3.688 |

N#CC1COC(Cc2ccccc2)C1:

| bond | radicals formed | bond dissociation enthalpy (eV) |
| --- | --- | --- |
| C-C | [C]#N + [CH]1COC(Cc2ccccc2)C1 | 5.155 |
| C-H | N#CC1COC(Cc2cc[c]cc2)C1 + [H] (hydrogen atom) | 4.901 |
| C-H | N#CC1COC(Cc2c[c]ccc2)C1 + [H] (hydrogen atom) | 4.888 |
| C-H | N#CC1COC(Cc2[c]cccc2)C1 + [H] (hydrogen atom) | 4.866 |
| C-C | [CH2]C1CC(C#N)CO1 + [c]1ccccc1 (phenyl radical) | 4.586 |
| C-H | N#CC1[CH]C(Cc2ccccc2)OC1 + [H] (hydrogen atom) | 4.342 |
| C-H | N#CC1[CH]OC(Cc2ccccc2)C1 + [H] (hydrogen atom) | 4.117 |
| C-H | N#CC1CO[C](Cc2ccccc2)C1 + [H] (hydrogen atom) | 4.077 |
| C-H | N#CC1COC([CH]c2ccccc2)C1 + [H] (hydrogen atom) | 3.936 |
| C-H | N#C[C]1COC(Cc2ccccc2)C1 + [H] (hydrogen atom) | 3.930 |
| C-C | N#CC1C[CH]OC1 + [CH2]c1ccccc1 (benzyl radical) | 3.293 |

N#CC1COC(Cl)C1:

| bond | radicals formed | bond dissociation enthalpy (eV) |
| --- | --- | --- |
| C-C | [C]#N + ClC1C[CH]CO1 | 5.062 |
| C-H | N#CC1[CH]C(Cl)OC1 + [H] (hydrogen atom) | 4.322 |
| C-H | N#CC1CO[C](Cl)C1 + [H] (hydrogen atom) | 4.209 |
| C-H | N#CC1[CH]OC(Cl)C1 + [H] (hydrogen atom) | 4.195 |
| C-H | N#C[C]1COC(Cl)C1 + [H] (hydrogen atom) | 3.916 |
| C-Cl | N#CC1C[CH]OC1 + [Cl] (chlorine atom) | 3.598 |